## Isomers (calculated, gas phase, 298.15 K, ±0.2 kcal/mol)

### C12H11ClN2

isomer: ΔH relative to the lowest isomer listed (kcal/mol)
C=C[C@@H](C#N)N/C=C\c1ccc(Cl)cc1: 0.0
C=C[C@@H](C#N)N/C=C/c1ccc(Cl)cc1: 0.2

### C13H15NO

C=C[C@@H](Cc1ccccc1)N/C=C\C=O: 0.0
C=C[C@@H](Cc1ccccc1)N/C=C/C=O: 3.9

### C11H9F3O2

CC(=O)/C=C(\O)c1ccc(C(F)(F)F)cc1: 0.0
CC(=O)/C=C(/O)c1ccc(C(F)(F)F)cc1: 13.5